Computed bond dissociation enthalpy by substituent (gas phase, 298.15 K, from a machine-learned potential, ±1.9 kJ/mol)

substituent,molecule,product,bond dissociation enthalpy (kJ/mol)
methoxy,COCNCC(=O)O,[CH2]OC + [NH]CC(=O)O,354
cyano,N#CCNCC(=O)O,[CH2]C#N + [NH]CC(=O)O,311
mercapto,O=C(O)CNCS,[NH]CC(=O)O + [CH2]S,328
benzyl,O=C(O)CNCCc1ccccc1,[NH]CC(=O)O + [CH2]Cc1ccccc1,351
fluoro,O=C(O)CNCF,[NH]CC(=O)O + [CH2]F,384
hydroxy,O=C(O)CNCO,[NH]CC(=O)O + [CH2]O,362
cyclopropyl,O=C(O)CNCC1CC1,[NH]CC(=O)O + [CH2]C1CC1,339
phenyl,O=C(O)CNCc1ccccc1,[NH]CC(=O)O + [CH2]c1ccccc1,299
formyl,O=CCNCC(=O)O,[CH2]C=O + [NH]CC(=O)O,315
methylthio,CSCNCC(=O)O,[CH2]SC + [NH]CC(=O)O,326
ethynyl,C#CCNCC(=O)O,C#C[CH2] + [NH]CC(=O)O,296
isopropyl,CC(C)CNCC(=O)O,[CH2]C(C)C + [NH]CC(=O)O,349
carbamoyl,NC(=O)CNCC(=O)O,[CH2]C(N)=O + [NH]CC(=O)O,341
H,CNCC(=O)O,[CH3] + [NH]CC(=O)O,342
methoxycarbonyl,COC(=O)CNCC(=O)O,[CH2]C(=O)OC + [NH]CC(=O)O,329
carboxy,O=C(O)CNCC(=O)O,[CH2]C(=O)O + [NH]CC(=O)O,326
tert-butyl,CC(C)(C)CNCC(=O)O,[CH2]C(C)(C)C + [NH]CC(=O)O,351
nitro,O=C(O)CNC[N+](=O)[O-],[NH]CC(=O)O + [CH2][N+](=O)[O-],364
methylsulfonyl,CS(=O)(=O)CNCC(=O)O,[CH2]S(C)(=O)=O + [NH]CC(=O)O,366
amino,NCNCC(=O)O,[CH2]N + [NH]CC(=O)O,331
vinyl,C=CCNCC(=O)O,[CH2]C=C + [NH]CC(=O)O,284
chloro,O=C(O)CNCCl,[NH]CC(=O)O + [CH2]Cl,360
ethyl,CCCNCC(=O)O,[CH2]CC + [NH]CC(=O)O,348
dimethylamino,CN(C)CNCC(=O)O,[CH2]N(C)C + [NH]CC(=O)O,329
methyl,CCNCC(=O)O,[CH2]C + [NH]CC(=O)O,347
bromo,O=C(O)CNCBr,[NH]CC(=O)O + [CH2]Br,367
trifluoromethyl,O=C(O)CNCC(F)(F)F,[NH]CC(=O)O + [CH2]C(F)(F)F,354
aminomethyl,NCCNCC(=O)O,[CH2]CN + [NH]CC(=O)O,357
acetyl,CC(=O)CNCC(=O)O,[CH2]C(C)=O + [NH]CC(=O)O,325
acetamido,CC(=O)NCNCC(=O)O,[CH2]NC(C)=O + [NH]CC(=O)O,338
acetoxy,CC(=O)OCNCC(=O)O,[CH2]OC(C)=O + [NH]CC(=O)O,365
hydroxymethyl,O=C(O)CNCCO,[NH]CC(=O)O + [CH2]CO,358